Calculated enthalpies of isomers (isolated molecules, 298.15 K)

C12H8N2O4 (±1.2 kJ/mol)

{"isomer": "C#C[C@H]1C(=O)NC(=O)[C@@H]1c1ccc([N+](=O)[O-])cc1", "relative_enthalpy_kj_per_mol": 0.0}
{"isomer": "C#C[C@H]1C(=O)NC(=O)[C@H]1c1ccc([N+](=O)[O-])cc1", "relative_enthalpy_kj_per_mol": 5.0}

C7H12F3NO (±2 kJ/mol)

{"isomer": "CC(=O)N[C@H](C)CCC(F)(F)F", "relative_enthalpy_kj_per_mol": 0.0}
{"isomer": "CC(=O)NCC[C@H](C)C(F)(F)F", "relative_enthalpy_kj_per_mol": 8.5}
{"isomer": "CC(C)CC(=O)NCC(F)(F)F", "relative_enthalpy_kj_per_mol": 16.8}
{"isomer": "CC(C)CNC(=O)CC(F)(F)F", "relative_enthalpy_kj_per_mol": 18.0}
{"isomer": "CCCC(=O)N(C)CC(F)(F)F", "relative_enthalpy_kj_per_mol": 55.7}
{"isomer": "CCCN(C)C(=O)CC(F)(F)F", "relative_enthalpy_kj_per_mol": 60.0}
{"isomer": "CC(C)(C)CC(=N)OC(F)(F)F", "relative_enthalpy_kj_per_mol": 74.0}
{"isomer": "N[C@H](CC1CCC1)OC(F)(F)F", "relative_enthalpy_kj_per_mol": 133.2}
{"isomer": "CN(/C=C/C(F)(F)F)CCCO", "relative_enthalpy_kj_per_mol": 172.5}
{"isomer": "CCCN(C)/C=C/OC(F)(F)F", "relative_enthalpy_kj_per_mol": 185.0}
{"isomer": "CC(C)(C)/C(CC(F)(F)F)=N/O", "relative_enthalpy_kj_per_mol": 205.2}
{"isomer": "COC/C=C/N(C)CC(F)(F)F", "relative_enthalpy_kj_per_mol": 222.8}

C11H13ClOSi (±1 kJ/mol)

{"isomer": "C=CO[C@H](/C=C/[SiH3])c1ccc(Cl)cc1", "relative_enthalpy_kj_per_mol": 0.0}
{"isomer": "C=CO[C@H](/C=C\\[SiH3])c1ccc(Cl)cc1", "relative_enthalpy_kj_per_mol": 3.1}

C15H20FN5O3 (±1.4 kJ/mol)

{"isomer": "C[C@H](O[C@H](O)/C=C\\c1c(C(C)(C)C)nnc(N)c1F)c1nnco1", "relative_enthalpy_kj_per_mol": 0.0}
{"isomer": "C[C@H](O[C@@H](O)/C=C\\c1c(C(C)(C)C)nnc(N)c1F)c1nnco1", "relative_enthalpy_kj_per_mol": 10.6}
{"isomer": "C[C@H](O[C@H](O)/C=C/c1c(C(C)(C)C)nnc(N)c1F)c1nnco1", "relative_enthalpy_kj_per_mol": 10.8}
{"isomer": "C[C@H](O[C@@H](O)/C=C/c1c(C(C)(C)C)nnc(N)c1F)c1nnco1", "relative_enthalpy_kj_per_mol": 14.0}

C10H9BClNO2 (±3 kJ/mol)

{"isomer": "Nc1ccc2c(B(O)O)c(Cl)ccc2c1", "relative_enthalpy_kj_per_mol": 0.0}
{"isomer": "OB(O)c1ccc(-c2ccc(Cl)cc2)[nH]1", "relative_enthalpy_kj_per_mol": 18.3}

C5H6O4S (±1.9 kJ/mol)

{"isomer": "CC(=O)OC(=O)CC(=O)S", "relative_enthalpy_kj_per_mol": 0.0}
{"isomer": "O=C(S)CCC(=O)C(=O)O", "relative_enthalpy_kj_per_mol": 6.2}
{"isomer": "O=C(O)/C=C/C(=O)OCS", "relative_enthalpy_kj_per_mol": 36.3}
{"isomer": "COC(=O)C(=O)C(=O)SC", "relative_enthalpy_kj_per_mol": 97.8}
{"isomer": "O=S(=O)(O)Cc1ccco1", "relative_enthalpy_kj_per_mol": 110.6}
{"isomer": "CS(=O)(=O)CC(=C=O)C=O", "relative_enthalpy_kj_per_mol": 165.0}

C6H12NO2P (±1.9 kJ/mol)

{"isomer": "CP(C)CC(=N)CC(=O)O", "relative_enthalpy_kj_per_mol": 0.0}
{"isomer": "CP(C)[C@H]1C(=O)OC[C@@H]1N", "relative_enthalpy_kj_per_mol": 17.4}
{"isomer": "CC(=O)OCC(=N)P(C)C", "relative_enthalpy_kj_per_mol": 54.2}
{"isomer": "COC(=O)C(=N)CP(C)C", "relative_enthalpy_kj_per_mol": 57.4}
{"isomer": "CP(C)[N@]1C[C@H]1CC(=O)O", "relative_enthalpy_kj_per_mol": 63.7}
{"isomer": "CP(C)[C@H]1N[C@@H]1CC(=O)O", "relative_enthalpy_kj_per_mol": 80.4}
{"isomer": "CC(=O)N[C@H]1O[C@H]1P(C)C", "relative_enthalpy_kj_per_mol": 105.9}
{"isomer": "CP(C)[C@H]1C[N@]1CC(=O)O", "relative_enthalpy_kj_per_mol": 116.7}
{"isomer": "COC(=O)[C@H]1N[C@@H]1P(C)C", "relative_enthalpy_kj_per_mol": 125.1}
{"isomer": "COC(=O)N1C[C@H]1P(C)C", "relative_enthalpy_kj_per_mol": 129.6}
{"isomer": "CC(=O)C/C(=N\\O)P(C)C", "relative_enthalpy_kj_per_mol": 188.0}
{"isomer": "CP(C)[C@H]1CC[C@@H]1[N+](=O)[O-]", "relative_enthalpy_kj_per_mol": 353.1}

C5H9BO5 (±0.9 kJ/mol)

{"isomer": "O=C(/C=C/CO)OCB(O)O", "relative_enthalpy_kj_per_mol": 0.0}
{"isomer": "O=C(/C=C\\CO)OCB(O)O", "relative_enthalpy_kj_per_mol": 2.5}